Reaction enthalpies from bond strengths, computed (gas phase, 298.15 K, bond dissociation enthalpies in kcal/mol, machine-learned potential, ±0.5 kcal/mol)

FCC1CCCO1 + Cl (hydrogen chloride) → ClCC1CCCO1 + F (hydrogen fluoride)
Broken: C-F in FCC1CCCO1 113.6, Cl-H in Cl (hydrogen chloride) 103.0
Formed: C-Cl in ClCC1CCCO1 86.3, F-H in F (hydrogen fluoride) 136.3
ΔH = 216.6 - 222.6 = -6.0 kcal/mol

NC(=O)C1CCCO1 + CCl (chloromethane) → C (methane) + NC(=O)C1CCC(Cl)O1
Broken: H-C in NC(=O)C1CCCO1 94.6, C-Cl in CCl (chloromethane) 83.6
Formed: H-C in C (methane) 104.7, C-Cl in NC(=O)C1CCC(Cl)O1 84.1
ΔH = 178.2 - 188.8 = -10.6 kcal/mol